# Bond dissociation enthalpies (computed, isolated molecules, 298.15 K, ±0.5 kcal/mol)

## NC(=O)c1cccnn1

| bond | radicals formed | bond dissociation enthalpy (kcal/mol) |
| --- | --- | --- |
| C-N | [NH2] + O=[C]c1cccnn1 | 106.4 |
| C-C | N[C]=O + [c]1cccnn1 | 101.3 |
| N-H | [NH]C(=O)c1cccnn1 + [H] | 117.0 |
| C-H | NC(=O)c1[c]ccnn1 + [H] | 114.4 |
| C-H | NC(=O)c1c[c]cnn1 + [H] | 112.0 |
| C-H | NC(=O)c1cc[c]nn1 + [H] | 109.6 |

## c1cscn1

| bond | radicals formed | bond dissociation enthalpy (kcal/mol) |
| --- | --- | --- |
| C-H | [c]1cscn1 + [H] | 114.6 |
| C-H | [c]1cncs1 + [H] | 118.9 |
| C-H | [c]1nccs1 + [H] | 111.7 |

## N#CCNC(=O)CF

| bond | radicals formed | bond dissociation enthalpy (kcal/mol) |
| --- | --- | --- |
| C-C | [C]#N + [CH2]NC(=O)CF | 109.6 |
| C-N | [CH2]C#N + [NH]C(=O)CF | 88.8 |
| C-N | N#CC[NH] + O=[C]CF | 99.5 |
| C-C | N#CCN[C]=O + [CH2]F | 90.1 |
| C-F | [CH2]C(=O)NCC#N + [F] | 108.2 |
| C-H | N#C[CH]NC(=O)CF + [H] | 85.2 |
| N-H | N#CC[N]C(=O)CF + [H] | 112.6 |
| C-H | N#CCNC(=O)[CH]F + [H] | 95.5 |

## COCOS(=O)(=O)OC

| bond | radicals formed | bond dissociation enthalpy (kcal/mol) |
| --- | --- | --- |
| C-O | [CH3] + COS(=O)(=O)OC[O] | 82.3 |
| C-O | C[O] + [CH2]OS(=O)(=O)OC | 91.0 |
| C-O | [CH2]OC + COS([O])(=O)=O | 89.8 |
| O-S | COC[O] + CO[S](=O)=O | 81.7 |
| O-S | COCO[S](=O)=O + C[O] | 83.6 |
| C-O | COCOS([O])(=O)=O + [CH3] | 87.3 |
| C-H | [CH2]OCOS(=O)(=O)OC + [H] | 99.0 |
| C-H | CO[CH]OS(=O)(=O)OC + [H] | 99.6 |
| C-H | [CH2]OS(=O)(=O)OCOC + [H] | 101.5 |